Calculated dissociation curves of O[C@@H](Br)CCl and ethylene oxide (C1CO1), H···O (gas phase, molecules kept rigid in the shapes that they have in contact, zero with the same shapes far apart, ±0.1 kcal/mol)

distance (Å): interaction energy (kcal/mol)
- 1.37: -2.1
- 1.57: -8.6
- 1.77: -9.9
- 1.97: -9.3
- 2.17: -7.9
- 2.47: -5.8
- 2.77: -4.2
- 3.27: -2.5
- 3.77: -1.5
- 4.77: -0.7
- 5.77: -0.3
- 7.77: -0.1